Conformers of C=C[C@@H](O)OC(C)=O, computed (gas phase, atoms numbered as in the SMILES, hydrogens last, from a machine-learned potential, ±0.004 eV)

| conformer | shape | ΔE (eV) |
| --- | --- | --- |
| 1 | C1-C2-C3-O4 10°; C2-C3-O4-H13 -171°; C2-C3-O5-C6 174°; C3-O5-C6-C7 -179°; hydrogen bond O4-H···O8 2.14 Å | 0.000 |
| 2 | C1-C2-C3-O4 -128°; C2-C3-O4-H13 -169°; C2-C3-O5-C6 175°; C3-O5-C6-C7 -178°; hydrogen bond O4-H···O8 2.15 Å | 0.024 |
| 3 | C1-C2-C3-O4 122°; C2-C3-O4-H13 58°; C2-C3-O5-C6 -71°; C3-O5-C6-C7 179°; hydrogen bond O4-H···O8 2.07 Å | 0.082 |
| 4 | C1-C2-C3-O4 15°; C2-C3-O4-H13 59°; C2-C3-O5-C6 -72°; C3-O5-C6-C7 177°; hydrogen bond O4-H···O8 2.05 Å | 0.087 |
| 5 | C1-C2-C3-O4 -142°; C2-C3-O4-H13 61°; C2-C3-O5-C6 -74°; C3-O5-C6-C7 178°; hydrogen bond O4-H···O8 2.03 Å | 0.116 |